Bond lengths and angles of N#C[C@H]1C=CCC[C@@H]1Cc1ccccc1 (calculated, isolated molecules, atoms numbered as in the SMILES, hydrogens last)

bond	length (Å)
N1#C2	1.157
C2-C3	1.467
C3-C4	1.511
C4=C5	1.332
C5-C6	1.499
C6-C7	1.524
C7-C8	1.525
C8-C9	1.537
C9-C10	1.506
C10:C11	1.396
C11:C12	1.390
C12:C13	1.391
C13:C14	1.390
C14:C15	1.391
C8-C3	1.537
C15:C10	1.396

angle	value (degrees)
N1-C2-C3	178.8
C2-C3-C4	110.5
C2-C3-C8	110.5
C4-C3-C8	112.0
C3-C4-C5	122.6
C4-C5-C6	123.6
C5-C6-C7	111.8
C6-C7-C8	111.1
C7-C8-C9	113.4
C7-C8-C3	108.3
C9-C8-C3	112.4
C8-C9-C10	114.5
C9-C10-C11	121.1
C9-C10-C15	120.5